Bond dissociation enthalpy by substituent (computed, gas phase, 298.15 K, from a machine-learned potential, ±0.6 kcal/mol)

substituent: molecule; product; bond dissociation enthalpy (kcal/mol)
- phenyl: OCC(Cc1ccc(F)cc1)c1ccccc1; OCC([CH]c1ccc(F)cc1)c1ccccc1 + [H]; 90.8
- methoxycarbonyl: COC(=O)C(CO)Cc1ccc(F)cc1; COC(=O)C([CH]c1ccc(F)cc1)CO + [H]; 89.2
- tert-butyl: CC(C)(C)C(CO)Cc1ccc(F)cc1; CC(C)(C)C([CH]c1ccc(F)cc1)CO + [H]; 86.8
- chloro: OCC(Cl)Cc1ccc(F)cc1; OCC(Cl)[CH]c1ccc(F)cc1 + [H]; 88.9
- amino: NC(CO)Cc1ccc(F)cc1; NC([CH]c1ccc(F)cc1)CO + [H]; 89.2
- H: OCCCc1ccc(F)cc1; OCC[CH]c1ccc(F)cc1 + [H]; 89.0
- benzyl: OCC(Cc1ccccc1)Cc1ccc(F)cc1; OCC([CH]c1ccc(F)cc1)Cc1ccccc1 + [H]; 88.5

- methylthio: CCc1ccc2ccc(SC)nc2c1; CCc1c[c]c2ccc(SC)nc2c1 + [H]; 112.7
- acetyl: CCc1ccc2ccc(C(C)=O)nc2c1; CCc1c[c]c2ccc(C(C)=O)nc2c1 + [H]; 112.9
- ethyl: CCc1ccc2ccc(CC)nc2c1; CCc1c[c]c2ccc(CC)nc2c1 + [H]; 112.6
- methyl: CCc1ccc2ccc(C)nc2c1; CCc1c[c]c2ccc(C)nc2c1 + [H]; 112.6
- tert-butyl: CCc1ccc2ccc(C(C)(C)C)nc2c1; CCc1c[c]c2ccc(C(C)(C)C)nc2c1 + [H]; 112.5
- ethynyl: C#Cc1ccc2ccc(CC)cc2n1; C#Cc1ccc2[c]cc(CC)cc2n1 + [H]; 112.8
- mercapto: CCc1ccc2ccc(S)nc2c1; CCc1c[c]c2ccc(S)nc2c1 + [H]; 112.8
- cyano: CCc1ccc2ccc(C#N)nc2c1; CCc1c[c]c2ccc(C#N)nc2c1 + [H]; 113.1
- hydroxymethyl: CCc1ccc2ccc(CO)nc2c1; CCc1c[c]c2ccc(CO)nc2c1 + [H]; 112.8
- carboxy: CCc1ccc2ccc(C(=O)O)nc2c1; CCc1c[c]c2ccc(C(=O)O)nc2c1 + [H]; 113.2
- methoxycarbonyl: CCc1ccc2ccc(C(=O)OC)nc2c1; CCc1c[c]c2ccc(C(=O)OC)nc2c1 + [H]; 112.8
- hydroxy: CCc1ccc2ccc(O)nc2c1; CCc1c[c]c2ccc(O)nc2c1 + [H]; 112.7
- vinyl: C=Cc1ccc2ccc(CC)cc2n1; C=Cc1ccc2[c]cc(CC)cc2n1 + [H]; 112.7
- carbamoyl: CCc1ccc2ccc(C(N)=O)nc2c1; CCc1c[c]c2ccc(C(N)=O)nc2c1 + [H]; 112.9
- dimethylamino: CCc1ccc2ccc(N(C)C)nc2c1; CCc1c[c]c2ccc(N(C)C)nc2c1 + [H]; 112.4
- nitro: CCc1ccc2ccc([N+](=O)[O-])nc2c1; CCc1c[c]c2ccc([N+](=O)[O-])nc2c1 + [H]; 113.2
- cyclopropyl: CCc1ccc2ccc(C3CC3)nc2c1; CCc1c[c]c2ccc(C3CC3)nc2c1 + [H]; 112.6
- chloro: CCc1ccc2ccc(Cl)nc2c1; CCc1c[c]c2ccc(Cl)nc2c1 + [H]; 112.9
- acetoxy: CCc1ccc2ccc(OC(C)=O)nc2c1; CCc1c[c]c2ccc(OC(C)=O)nc2c1 + [H]; 112.9
- bromo: CCc1ccc2ccc(Br)nc2c1; CCc1c[c]c2ccc(Br)nc2c1 + [H]; 112.9

- 4-cyanophenyl: N#Cc1ccc(CC(O)(C#N)c2cccs2)cc1; N#C[C](Cc1ccc(C#N)cc1)c1cccs1 + [OH]; 74.0
- cyclobutyl: N#CC(O)(CC1CCC1)c1cccs1; N#C[C](CC1CCC1)c1cccs1 + [OH]; 72.7
- H: CC(O)(C#N)c1cccs1; C[C](C#N)c1cccs1 + [OH]; 72.6
- chloro: N#CC(O)(CCl)c1cccs1; N#C[C](CCl)c1cccs1 + [OH]; 73.3
- dimethylamino: CN(C)CC(O)(C#N)c1cccs1; CN(C)C[C](C#N)c1cccs1 + [OH]; 74.8
- 4-fluorophenyl: N#CC(O)(Cc1ccc(F)cc1)c1cccs1; N#C[C](Cc1ccc(F)cc1)c1cccs1 + [OH]; 74.1